Conformers, computed (isolated molecules, atoms numbered as in the SMILES, hydrogens last, from a machine-learned potential, ±0.4 kJ/mol)

C=C[C@@H](S/C=C/[SiH3])c1cccs1:

| conformer | shape | relative energy (kJ/mol) |
| --- | --- | --- |
| 1 | C1-C2-C3-S4 115°; C2-C3-S4-C5 -60°; C3-S4-C5-C6 -170°; C2-C3-C8-C9 115° | 0.00 |
| 2 | C1-C2-C3-S4 117°; C2-C3-S4-C5 69°; C3-S4-C5-C6 -157°; C2-C3-C8-C9 15° | 0.17 |
| 3 | C1-C2-C3-S4 111°; C2-C3-S4-C5 172°; C3-S4-C5-C6 175°; C2-C3-C8-C9 111° | 0.55 |
| 4 | C1-C2-C3-S4 -3°; C2-C3-S4-C5 73°; C3-S4-C5-C6 -168°; C2-C3-C8-C9 -18° | 1.15 |
| 5 | C1-C2-C3-S4 -128°; C2-C3-S4-C5 56°; C3-S4-C5-C6 160°; C2-C3-C8-C9 102° | 1.95 |

C=C[C@@H](S/C=C\[Si](C)(C)C)C(C)=O:

| conformer | shape | relative energy (kJ/mol) |
| --- | --- | --- |
| 1 | C1-C2-C3-S4 110°; C2-C3-S4-C5 59°; C3-S4-C5-C6 -153°; C5-C6-Si7-C8 -59°; C2-C3-C11-C12 151° | 0.00 |
| 2 | C1-C2-C3-S4 121°; C2-C3-S4-C5 177°; C3-S4-C5-C6 -152°; C5-C6-Si7-C8 -179°; C2-C3-C11-C12 -46° | 1.01 |
| 3 | C1-C2-C3-S4 13°; C2-C3-S4-C5 66°; C3-S4-C5-C6 175°; C5-C6-Si7-C8 60°; C2-C3-C11-C12 156° | 2.74 |
| 4 | C1-C2-C3-S4 112°; C2-C3-S4-C5 -72°; C3-S4-C5-C6 160°; C5-C6-Si7-C8 -64°; C2-C3-C11-C12 153° | 5.72 |